## Computed enthalpies of homolysis (gas phase, 298.15 K, ±0.02 eV)

### c1nnc2c(n1)C1NCCCC1SC2

bond	radicals formed	enthalpy of homolysis (eV)
C-H	[c]1nnc2c(n1)C1NCCCC1SC2 + hydrogen atom ([H])	4.786
C-H	[CH]1CNC2c3ncnnc3CSC2C1 + hydrogen atom ([H])	4.358
C-H	[CH]1CCNC2c3ncnnc3CSC12 + hydrogen atom ([H])	4.340
N-H	c1nnc2c(n1)C1[N]CCCC1SC2 + hydrogen atom ([H])	4.286
C-H	[CH]1CCC2SCc3nncnc3C2N1 + hydrogen atom ([H])	4.128
C-H	c1nnc2c(n1)C1NCCC[C]1SC2 + hydrogen atom ([H])	4.112
C-H	[CH]1SC2CCCNC2c2ncnnc21 + hydrogen atom ([H])	3.514
C-H	c1nnc2c(n1)[C]1NCCCC1SC2 + hydrogen atom ([H])	3.117

### c1nnc2c(n1)C1OCCCCC21

bond	radicals formed	enthalpy of homolysis (eV)
C-H	[c]1nnc2c(n1)C1OCCCCC21 + hydrogen atom ([H])	4.758
C-H	[CH]1CCC2c3nncnc3C2OC1 + hydrogen atom ([H])	4.307
C-H	[CH]1CCCC2c3nncnc3C2O1 + hydrogen atom ([H])	4.294
C-H	[CH]1CCCOC2c3ncnnc3C12 + hydrogen atom ([H])	4.276
C-H	[CH]1CCOC2c3ncnnc3C2C1 + hydrogen atom ([H])	4.267
C-H	c1nnc2c(n1)C1OCCCC[C]21 + hydrogen atom ([H])	3.941
C-H	c1nnc2c(n1)[C]1OCCCCC12 + hydrogen atom ([H])	3.564